Geometry (calculated, isolated molecules, Å, at the energy minimum)

**C[C@H]([C@@H]1CCCCCN1)[C@@H]1C[C@H](C(F)F)CCO1, C14H25F2NO**

Rotational constants (GHz): 1.125, 0.160, 0.157

43
C[C@H]([C@@H]1CCCCCN1)[C@@H]1C[C@H](C(F)F)CCO1 C14H25F2NO
H 0.924 -1.432 2.560
H 0.845 -1.474 0.208
C 4.132 -0.349 1.936
H 2.491 1.695 1.082
H -0.948 -0.407 1.527
H -3.824 -1.689 -1.437
C 1.612 -0.759 2.042
C 4.195 0.441 0.636
H 4.010 0.349 2.770
C 3.009 -1.380 2.009
C -3.220 -1.150 -2.167
C -0.305 1.619 1.201
H 0.295 1.735 2.103
H -4.676 1.969 -1.615
H 3.152 -1.976 2.913
C -1.788 -1.644 -2.090
H 2.266 -0.387 -0.943
C -2.532 0.618 -0.532
H 3.083 -2.074 1.166
C 2.892 1.133 0.237
H -1.291 2.026 1.419
H -0.535 0.488 -1.331
H -3.632 -1.344 -3.158
F -5.247 0.711 -3.043
N 1.853 0.250 -0.279
H 0.149 2.221 0.412
H 3.114 1.869 -0.540
H -1.734 -2.722 -2.232
H 5.091 -0.848 2.091
C -4.642 0.902 -1.837
O -1.221 -1.384 -0.820
H -2.718 0.878 -2.651
C -0.383 0.156 0.776
C -1.134 0.010 -0.542
F -5.411 0.267 -0.910
H -3.100 0.179 0.292
H 4.487 -0.224 -0.184
H 4.984 1.194 0.716
C 1.009 -0.496 0.662
C -3.244 0.341 -1.854
H 1.645 0.156 2.640
H -1.181 -1.162 -2.868
H -2.470 1.694 -0.365

**FC(F)(F)C/N=C/[SiH3], C3H6F3NSi**

Rotational constants (GHz): 4.417, 0.681, 0.674

14
FC(F)(F)C/N=C/[SiH3] C3H6F3NSi
C 1.062 -0.361 0.015
C -0.606 1.189 -0.457
F -2.858 0.487 -0.296
N -0.108 -0.170 -0.459
H 0.071 1.902 0.025
H -0.791 1.502 -1.484
C -1.929 1.254 0.268
H 2.173 -2.427 1.418
Si 1.780 -2.097 0.035
H 0.771 -3.039 -0.469
H 2.988 -2.116 -0.811
F -1.808 0.874 1.543
H 1.643 0.489 0.403
F -2.388 2.513 0.268

**C=CCC[C@H](CO)[S@](C)=O, C7H14O2S**

Rotational constants (GHz): 1.522, 0.807, 0.648

24
C=CCC[C@H](CO)[S@](C)=O C7H14O2S
H 1.366 -1.686 0.681
H -0.303 -0.509 -0.835
H 0.074 -1.453 2.761
O 1.249 2.541 -0.084
C 1.734 -0.017 -1.355
H -1.088 -2.772 0.916
H -0.699 0.010 2.180
H -0.235 1.811 -2.394
H -2.913 -0.346 1.305
S 0.025 1.685 -0.016
O 2.926 0.463 -0.783
H 1.686 -0.154 1.454
C 0.914 -0.724 0.936
C -0.285 -0.948 1.862
H -1.752 1.328 -1.560
C -0.881 1.981 -1.536
H 2.734 1.371 -0.509
H -3.348 -1.972 0.541
C -1.362 -1.768 1.226
H 1.921 -1.046 -1.663
C 0.562 -0.024 -0.373
H -1.194 3.021 -1.507
H 1.474 0.549 -2.255
C -2.606 -1.340 1.007

**CCCC(=O)c1cccc(SC)c1, C11H14OS**

Rotational constants (GHz): 1.575, 0.313, 0.263

27
CCCC(=O)c1cccc(SC)c1 C11H14OS
H 1.065 2.172 -2.724
S -0.116 -0.923 4.396
C 1.481 -0.103 4.367
H -0.122 -0.623 -2.396
H 1.118 1.603 -5.152
C 0.127 -0.248 1.703
C -0.616 -0.844 2.714
H 1.387 0.935 4.056
C -0.348 -0.237 0.388
O 1.560 0.936 -0.348
H 2.182 -0.627 3.722
C 0.504 0.420 -0.654
H -2.433 -1.897 3.184
H -0.976 0.872 -2.114
H -3.272 -1.878 0.871
H 1.950 0.693 -2.966
C 0.019 0.418 -2.086
H -1.949 -0.827 -0.928
C -1.850 -1.431 2.401
H 1.082 0.219 1.891
C -2.320 -1.420 1.099
C -1.573 -0.825 0.084
H -0.539 1.513 -4.563
C 0.453 1.069 -4.475
H 1.844 -0.137 5.391
H 0.386 0.037 -4.819
C 0.957 1.135 -3.041

**CNc1ccc2ncccc2c1, C10H10N2**

Rotational constants (GHz): 2.362, 0.628, 0.499

22
CNc1ccc2ncccc2c1 C10H10N2
N -0.136 1.834 -2.077
H -0.157 -0.605 -2.995
C 0.375 -1.605 2.936
H 0.430 3.435 -0.863
C -0.408 3.123 -1.485
C 0.149 -0.421 0.860
C -0.074 0.707 -1.276
H 0.283 0.529 2.800
H -1.313 3.123 -0.867
H 0.472 -1.639 4.011
C 0.141 -1.683 0.218
H -0.575 1.677 -2.967
C 0.033 0.767 0.096
H -0.524 3.856 -2.279
H 0.017 -2.688 -1.677
C 0.272 -0.414 2.267
N 0.244 -2.862 0.888
H 0.036 1.717 0.613
H 0.437 -3.757 2.712
C -0.079 -0.567 -1.915
C 0.021 -1.721 -1.195
C 0.356 -2.807 2.197

**C[C@]1(N)CS[C@H]2CCCCC[C@@]2(Cc2nnn[nH]2)C1, C13H23N5S**

Rotational constants (GHz): 0.432, 0.326, 0.221

42
C[C@]1(N)CS[C@H]2CCCCC[C@@]2(Cc2nnn[nH]2)C1 C13H23N5S
C -1.687 0.203 -0.143
H 1.515 -3.152 2.600
H -0.159 -0.416 -2.294
H -0.091 3.445 -1.040
S 0.173 1.038 2.411
C 0.367 1.362 0.633
H 1.522 -1.140 -0.161
H 0.274 1.634 -3.403
H -1.147 1.843 -2.429
N 1.425 -2.788 1.658
C 0.282 0.388 -1.702
H 2.467 1.002 0.283
H -0.321 2.197 0.491
H -1.522 -1.298 2.272
H -0.639 -2.476 3.227
H 2.097 2.486 1.120
H 0.012 -1.967 -0.399
H 2.156 -0.297 2.221
C 0.544 -1.615 1.649
C 0.481 -1.167 0.181
H -1.992 0.160 0.901
H 2.420 3.585 -0.819
C 1.910 2.646 -1.033
C 1.780 1.850 0.294
C 1.121 -0.490 2.513
C -0.143 0.185 -0.234
H -2.887 -2.340 0.529
H 2.357 -2.536 1.349
C -0.066 1.717 -2.369
N -2.893 -1.994 -0.414
C -2.385 -0.857 -0.917
H 1.362 0.244 -1.757
H 1.122 -0.782 3.564
N -3.463 -2.704 -1.402
C -0.786 -2.097 2.214
N -3.303 -2.008 -2.474
H -1.154 -2.924 1.607
N -2.639 -0.851 -2.209
H 2.555 2.106 -1.728
H -2.035 1.159 -0.533
H 0.779 3.692 -2.521
C 0.591 2.956 -1.738